Geometry, computed (isolated molecules, Å, at the energy minimum)

25
C12H11NO
H -0.54 2.00 -1.74
C -2.88 -1.72 -3.08
C 0.13 -1.23 -0.96
C 1.29 0.55 2.99
H -1.01 -2.92 -1.62
H 0.84 -1.82 -0.39
C 0.78 1.72 0.87
H 1.89 1.33 3.44
H 1.97 1.49 -0.87
H 2.37 -1.01 3.90
C -1.81 -1.08 -2.37
C 1.56 -0.73 3.24
C 0.28 0.16 -0.99
H -0.46 1.71 2.58
C -1.67 0.31 -2.41
C 0.19 1.01 2.07
H 0.97 -1.53 2.80
C 1.38 0.85 -0.22
O 0.76 2.93 0.77
H -0.39 0.15 1.74
N -3.75 -2.23 -3.65
H -2.38 0.90 -2.98
C -0.90 -1.85 -1.64
H 2.03 0.10 0.24
C -0.64 0.92 -1.72

Structure: C=CCC(=O)Cc1ccc(C#N)cc1